**Deprotonation enthalpies of Sc1ccc2ccc(Cl)cc2n1 (calculated, isolated molecules, 298.15 K, ±0.5 kcal/mol)**

ion formed	atom	deprotonation enthalpy (kcal/mol)
[S-]c1ccc2ccc(Cl)cc2n1	S	331.5